Conformers (computed, isolated molecules, atoms numbered as in the SMILES, hydrogens last, ±0.4 kJ/mol)

C[C@H]1C[C@H](F)C[C@@]2(C)CC[C@H](Sc3ncno3)C[C@H]12

conformer: shape, ΔE (kJ/mol)
- 1: C10-C11-S12-C13 -66°; C11-S12-C13-N14 0°; C1 on C2 equatorial; F5 on C4 axial; C8 on C7 axial; C9 on C7 equatorial; C18 on C19 equatorial; C6 on C7 equatorial; C8 on C7 axial; S12 on C11 equatorial; C2 on C19 equatorial, 0.00
- 2: C10-C11-S12-C13 -69°; C11-S12-C13-N14 -172°; C1 on C2 equatorial; F5 on C4 axial; C8 on C7 axial; C9 on C7 equatorial; C18 on C19 equatorial; C6 on C7 equatorial; C8 on C7 axial; S12 on C11 equatorial; C2 on C19 equatorial, 5.72
- 3: C10-C11-S12-C13 162°; C11-S12-C13-N14 -4°, 20.04
- 4: C10-C11-S12-C13 76°; C11-S12-C13-N14 5°, 21.18
- 5: C10-C11-S12-C13 -65°; C11-S12-C13-N14 -2°, 22.71

C[C@H]1C[C@H](F)CO[C@H](NO)N1

- 1: O7-C8-N9-O10 72°; C8-N9-O10-H23 -106°, 0.00
- 2: O7-C8-N9-O10 58°; C8-N9-O10-H23 -49°; hydrogen bond O10-H···O7 2.18 Å, 0.22
- 3: O7-C8-N9-O10 64°; C8-N9-O10-H23 125°, 3.33
- 4: O7-C8-N9-O10 -68°; C8-N9-O10-H23 -130°; hydrogen bond N11-H···O10 2.20 Å, 8.83
- 5: O7-C8-N9-O10 167°; C8-N9-O10-H23 127°, 9.02